## Computed conformers (isolated molecules, atoms numbered as in the SMILES, hydrogens last, ±0.004 eV)

### COc1ccc(/C=C/C=C\C=C\CO)cc1

conformer  shape                                                                                               relative energy (eV)
1          C1-O2-C3-C4 -1°; C5-C6-C7-C8 178°; C7-C8-C9-C10 179°; C9-C10-C11-C12 -178°; C11-C12-C13-O14 120°    0.000
2          C1-O2-C3-C4 -180°; C5-C6-C7-C8 175°; C7-C8-C9-C10 180°; C9-C10-C11-C12 179°; C11-C12-C13-O14 -121°  0.009
3          C1-O2-C3-C4 -180°; C5-C6-C7-C8 -179°; C7-C8-C9-C10 -180°; C9-C10-C11-C12 179°; C11-C12-C13-O14 -8°  0.025
4          C1-O2-C3-C4 180°; C5-C6-C7-C8 0°; C7-C8-C9-C10 -180°; C9-C10-C11-C12 180°; C11-C12-C13-O14 124°     0.056
5          C1-O2-C3-C4 -180°; C5-C6-C7-C8 9°; C7-C8-C9-C10 -173°; C9-C10-C11-C12 41°; C11-C12-C13-O14 -4°      0.160

### COc1ccc(/C=C/C=C/C=C\O)cc1

conformer  shape                                                                                             relative energy (eV)
1          C1-O2-C3-C4 0°; C5-C6-C7-C8 178°; C7-C8-C9-C10 180°; C9-C10-C11-C12 -180°; C11-C12-O13-H27 1°     0.000
2          C1-O2-C3-C4 -2°; C5-C6-C7-C8 -1°; C7-C8-C9-C10 180°; C9-C10-C11-C12 -180°; C11-C12-O13-H27 0°     0.009
3          C1-O2-C3-C4 -1°; C5-C6-C7-C8 179°; C7-C8-C9-C10 180°; C9-C10-C11-C12 180°; C11-C12-O13-H27 179°   0.018
4          C1-O2-C3-C4 -1°; C5-C6-C7-C8 3°; C7-C8-C9-C10 -180°; C9-C10-C11-C12 -180°; C11-C12-O13-H27 -180°  0.026